**Calculated dissociation curves (gas phase, molecules kept rigid in the shapes that they have in contact, zero with the same shapes far apart, ±0.1 kcal/mol)**

C#CC[S@@](C)=O and acetamide, CC(N)=O, S···O

| distance (Å) | interaction energy (kcal/mol) |
| --- | --- |
| 2.73 | -6.8 |
| 2.93 | -10.9 |
| 3.13 | -11.9 |
| 3.33 | -11.3 |
| 3.53 | -10.1 |
| 3.83 | -8.0 |
| 4.13 | -6.2 |
| 4.63 | -4.0 |
| 5.13 | -2.7 |
| 6.13 | -1.3 |
| 7.13 | -0.7 |
| 9.13 | -0.3 |

CC/C=C/N and dimethyl ether, COC, H···O

| distance (Å) | interaction energy (kcal/mol) |
| --- | --- |
| 1.68 | -1.9 |
| 1.88 | -4.6 |
| 2.08 | -5.1 |
| 2.28 | -4.8 |
| 2.48 | -4.2 |
| 2.78 | -3.3 |
| 3.08 | -2.4 |
| 3.58 | -1.5 |
| 4.08 | -0.9 |
| 5.08 | -0.4 |
| 6.08 | -0.2 |
| 8.08 | -0.1 |

O=C(O)CCl and acetonitrile, CC#N, H···N

| distance (Å) | interaction energy (kcal/mol) |
| --- | --- |
| 1.46 | -2.6 |
| 1.66 | -7.3 |
| 1.86 | -8.3 |
| 2.06 | -7.8 |
| 2.26 | -6.7 |
| 2.56 | -5.2 |
| 2.86 | -3.9 |
| 3.36 | -2.4 |
| 3.86 | -1.6 |
| 4.86 | -0.8 |
| 5.86 | -0.4 |
| 7.86 | -0.2 |

hydroxide, [OH-] and benzene, c1ccccc1, O···H

| distance (Å) | interaction energy (kcal/mol) |
| --- | --- |
| 1.37 | -7.2 |
| 1.57 | -13.2 |
| 1.77 | -14.5 |
| 1.97 | -13.8 |
| 2.17 | -12.3 |
| 2.47 | -9.9 |
| 2.77 | -7.8 |
| 3.27 | -5.3 |
| 3.77 | -3.7 |
| 4.77 | -1.9 |
| 5.77 | -1.1 |
| 7.77 | -0.5 |

CC(=O)/C=N/O and ethylene oxide, C1CO1, H···O

| distance (Å) | interaction energy (kcal/mol) |
| --- | --- |
| 1.39 | -1.1 |
| 1.59 | -6.8 |
| 1.79 | -7.9 |
| 1.99 | -7.3 |
| 2.19 | -6.2 |
| 2.49 | -4.5 |
| 2.79 | -3.2 |
| 3.29 | -1.9 |
| 3.79 | -1.2 |
| 4.79 | -0.5 |
| 5.79 | -0.3 |
| 7.79 | -0.1 |

NCC(=S)Br and trimethylamine, CN(C)C, H···N

| distance (Å) | interaction energy (kcal/mol) |
| --- | --- |
| 1.71 | -3.3 |
| 1.91 | -6.5 |
| 2.11 | -7.2 |
| 2.31 | -6.8 |
| 2.51 | -6.0 |
| 2.81 | -4.6 |
| 3.11 | -3.4 |
| 3.61 | -2.0 |
| 4.11 | -1.2 |
| 5.11 | -0.5 |
| 6.11 | -0.2 |
| 8.11 | -0.1 |